# Computed reaction energies (gas phase, 298.15 K, ±3 kJ/mol)

| reaction | type | heat of reaction (kJ/mol) | Gibbs energy of reaction (kJ/mol) |
| --- | --- | --- | --- |
| COC(=O)c1cccc(NCS)c1 + methane (C) ⇌ methyl formate (COC=O) + Cc1cccc(NCS)c1 | exchange of groups with methane | 43 | 30 |